## Reaction enthalpies from bond strengths, computed (isolated molecules, 298.15 K, bond dissociation enthalpies in kJ/mol, ±2 kJ/mol)

O=CC=CC(O)CF + O -> OC(O)CF + C=CC=O: ΔH 29 kJ/mol
  broken: C-C in O=CC=CC(O)CF 412, O-H in O 496
  formed: C-O in OC(O)CF 411, C-H in C=CC=O 468

O=CC=CC(O)Cl + S -> OC(Cl)C=CS + C=O: ΔH 53 kJ/mol
  broken: C-C in O=CC=CC(O)Cl 405, S-H in S 380
  formed: C-S in OC(Cl)C=CS 364, C-H in C=O 368